Calculated proton affinities (isolated molecules, 298.15 K, machine-learned potential, ±0.5 kcal/mol)

C#Cc1ccc(F)nn1

ion formed          atom  proton affinity (kcal/mol)
C#Cc1ccc(F)n[nH+]1  N     213.3
C#Cc1ccc(F)[nH+]n1  N     208.6

COCCOP(=O)(O)O

ion formed          atom  proton affinity (kcal/mol)
COCCOP(O)(O)=[OH+]  O     214.6
COCC[OH+]P(=O)(O)O  O     181.9